Distorted molecules: computed positions (Å) and forces (eV/Å, ±0.009); atoms in the order of the SMILES, hydrogens last

## CS(=O)(=O)OCF

Energy above the relaxed shape: 0.153 eV

| atom | x (Å) | y (Å) | z (Å) | Fx (eV/Å) | Fy (eV/Å) | Fz (eV/Å) |
| --- | --- | --- | --- | --- | --- | --- |
| C1 | -0.498 | -1.505 | 0.415 | -0.023 | 0.008 | -0.022 |
| S2 | -1.043 | 0.142 | 0.143 | 0.039 | 0.014 | 0.012 |
| O3 | -1.266 | 0.342 | -1.249 | 0.002 | -0.006 | 0.010 |
| O4 | -2.023 | 0.474 | 1.108 | -0.016 | -0.001 | 0.001 |
| O5 | 0.255 | 0.987 | 0.569 | -0.093 | -0.038 | 0.009 |
| C6 | 1.216 | 1.267 | -0.412 | -2.115 | -2.655 | -1.396 |
| F7 | 2.006 | 0.165 | -0.606 | 0.045 | -0.094 | -0.034 |
| H8 | 0.346 | -1.704 | -0.237 | 0.002 | -0.003 | -0.006 |
| H9 | -0.225 | -1.603 | 1.460 | 0.006 | -0.004 | 0.018 |
| H10 | -1.339 | -2.149 | 0.174 | 0.006 | 0.000 | 0.001 |
| H11 | 0.744 | 1.517 | -1.356 | -0.041 | -0.042 | -0.025 |
| H12 | 1.781 | 2.000 | -0.040 | 2.187 | 2.820 | 1.432 |

## Cc1ccc(CSSCC(F)(F)F)cc1

Energy above the relaxed shape: 1.545 eV

| atom | x (Å) | y (Å) | z (Å) | Fx (eV/Å) | Fy (eV/Å) | Fz (eV/Å) |
| --- | --- | --- | --- | --- | --- | --- |
| C1 | 2.901 | -1.470 | -1.114 | 5.797 | 1.737 | -3.959 |
| C2 | 1.523 | -1.301 | -1.046 | -3.467 | -1.671 | 5.252 |
| C3 | 0.727 | -0.535 | -1.802 | 0.783 | 1.257 | -2.844 |
| C4 | -0.610 | -0.354 | -1.589 | -1.909 | -0.444 | 1.500 |
| C5 | -1.265 | -0.916 | -0.486 | 2.849 | -0.462 | -0.994 |
| C6 | -2.656 | -0.709 | -0.187 | -1.701 | 0.248 | -0.075 |
| S7 | -2.960 | 0.998 | 0.421 | -1.184 | -0.173 | -1.353 |
| S8 | -1.945 | 1.033 | 2.076 | 1.188 | 0.456 | 1.333 |
| C9 | -0.289 | 1.638 | 1.569 | 0.252 | -2.920 | -1.483 |
| C10 | -0.145 | 3.104 | 1.503 | 1.411 | -0.909 | 1.971 |
| F11 | 1.155 | 3.403 | 1.210 | -0.999 | 0.293 | -0.499 |
| F12 | -0.356 | 3.573 | 2.733 | -0.003 | 0.781 | 0.594 |
| F13 | -0.996 | 3.678 | 0.723 | -0.303 | 0.922 | -1.420 |
| C14 | -0.431 | -1.691 | 0.323 | -3.956 | -0.562 | 3.045 |
| C15 | 0.860 | -1.873 | 0.168 | 3.744 | 0.616 | -3.490 |
| H16 | 3.263 | -1.335 | -2.269 | -0.690 | -0.354 | 2.525 |
| H17 | 3.559 | -0.718 | -0.594 | -1.074 | -0.129 | -0.301 |
| H18 | 3.381 | -2.361 | -0.795 | -0.393 | -1.293 | 0.297 |
| H19 | 1.164 | -0.061 | -2.695 | -0.177 | -0.181 | 0.406 |
| H20 | -1.220 | 0.234 | -2.218 | -0.236 | 0.723 | -0.928 |
| H21 | -3.209 | -0.735 | -1.129 | -0.326 | -0.038 | 0.178 |
| H22 | -3.094 | -1.435 | 0.523 | 0.342 | 0.390 | -0.356 |
| H23 | -0.007 | 1.125 | 0.591 | -0.497 | 0.911 | 1.053 |
| H24 | 0.382 | 1.168 | 2.295 | 0.053 | 0.633 | 0.066 |
| H25 | -0.906 | -2.144 | 1.235 | 0.386 | 0.379 | -0.910 |
| H26 | 1.458 | -2.483 | 0.810 | 0.113 | -0.207 | 0.391 |

## CC(=O)/C=C/C=C/Cc1ccccc1

Energy above the relaxed shape: 1.212 eV

| atom | x (Å) | y (Å) | z (Å) | Fx (eV/Å) | Fy (eV/Å) | Fz (eV/Å) |
| --- | --- | --- | --- | --- | --- | --- |
| C1 | 0.110 | 3.959 | 3.069 | 0.363 | 0.851 | -0.691 |
| C2 | 0.535 | 4.043 | 1.539 | -6.042 | -15.651 | 9.082 |
| O3 | 0.873 | 4.926 | 1.035 | 5.208 | 13.572 | -7.763 |
| C4 | 0.390 | 2.650 | 0.872 | 0.338 | 0.982 | -0.419 |
| C5 | -0.028 | 1.492 | 1.413 | 0.073 | 0.468 | 0.141 |
| C6 | -0.125 | 0.245 | 0.682 | 0.003 | -0.058 | -0.058 |
| C7 | -0.546 | -0.890 | 1.257 | 0.002 | 0.031 | 0.016 |
| C8 | -0.680 | -2.225 | 0.581 | -0.004 | -0.009 | -0.029 |
| C9 | -0.291 | -2.227 | -0.871 | -0.003 | 0.003 | 0.025 |
| C10 | 1.025 | -2.483 | -1.253 | 0.035 | -0.007 | -0.009 |
| C11 | 1.397 | -2.447 | -2.592 | -0.031 | -0.004 | 0.015 |
| C12 | 0.452 | -2.152 | -3.569 | 0.038 | 0.003 | -0.023 |
| C13 | -0.863 | -1.894 | -3.199 | -0.019 | 0.001 | -0.034 |
| C14 | -1.229 | -1.931 | -1.859 | -0.019 | 0.002 | 0.033 |
| H15 | -0.927 | 3.651 | 3.205 | 0.048 | 0.043 | -0.230 |
| H16 | 0.736 | 3.277 | 3.643 | 0.099 | 0.016 | -0.198 |
| H17 | 0.241 | 4.972 | 3.437 | -0.078 | 0.034 | 0.322 |
| H18 | 0.682 | 2.700 | -0.170 | -0.008 | -0.266 | -0.207 |
| H19 | -0.316 | 1.463 | 2.459 | -0.004 | -0.003 | 0.011 |
| H20 | 0.158 | 0.254 | -0.365 | -0.002 | 0.002 | 0.012 |
| H21 | -0.821 | -0.866 | 2.307 | 0.000 | -0.002 | 0.000 |
| H22 | -1.715 | -2.562 | 0.686 | 0.003 | -0.007 | -0.003 |
| H23 | -0.072 | -2.951 | 1.127 | 0.000 | -0.006 | -0.004 |
| H24 | 1.764 | -2.711 | -0.494 | -0.016 | 0.005 | -0.004 |
| H25 | 2.420 | -2.653 | -2.872 | 0.006 | 0.003 | -0.005 |
| H26 | 0.739 | -2.126 | -4.611 | -0.009 | -0.001 | 0.014 |
| H27 | -1.603 | -1.667 | -3.954 | 0.006 | -0.001 | 0.012 |
| H28 | -2.254 | -1.729 | -1.572 | 0.011 | -0.001 | -0.008 |

## N#Cc1ccc(CC(=O)C[C@@H](O)C(=O)O)cc1

Energy above the relaxed shape: 1.621 eV

| atom | x (Å) | y (Å) | z (Å) | Fx (eV/Å) | Fy (eV/Å) | Fz (eV/Å) |
| --- | --- | --- | --- | --- | --- | --- |
| N1 | -4.511 | -4.208 | 0.342 | 3.007 | 2.097 | 0.889 |
| C2 | -3.541 | -3.543 | 0.564 | -4.332 | -3.263 | -1.448 |
| C3 | -2.395 | -2.767 | 0.686 | -0.160 | 2.028 | 1.985 |
| C4 | -2.457 | -1.666 | 1.596 | 0.449 | -1.049 | -1.225 |
| C5 | -1.322 | -0.887 | 1.714 | -2.119 | 1.398 | 2.491 |
| C6 | -0.172 | -1.112 | 1.080 | 2.071 | -1.589 | -3.334 |
| C7 | 0.958 | -0.135 | 1.181 | 3.549 | -3.774 | 2.052 |
| C8 | 0.821 | 1.159 | 0.564 | -2.004 | -4.835 | -4.765 |
| O9 | 0.999 | 2.125 | 1.143 | 1.257 | 6.801 | 3.569 |
| C10 | 0.387 | 1.138 | -0.916 | 2.846 | 0.159 | 0.223 |
| C11 | 1.065 | 2.333 | -1.676 | -1.431 | -1.151 | 1.832 |
| O12 | 0.580 | 3.600 | -1.237 | 0.315 | -0.302 | 3.420 |
| C13 | 2.578 | 2.185 | -1.561 | 2.562 | -1.480 | -0.757 |
| O14 | 3.192 | 1.086 | -1.546 | -2.127 | 3.801 | 0.153 |
| O15 | 3.215 | 3.409 | -1.587 | -0.395 | -2.119 | 0.161 |
| C16 | -0.112 | -2.204 | 0.147 | -1.793 | 0.769 | 1.437 |
| C17 | -1.249 | -3.021 | -0.009 | 2.146 | -0.933 | -1.833 |
| H18 | -3.379 | -1.455 | 2.109 | 0.000 | 0.053 | 0.158 |
| H19 | -1.312 | -0.045 | 2.411 | -0.346 | -0.154 | -0.145 |
| H20 | 1.930 | -0.666 | 0.772 | -1.793 | 1.095 | 0.066 |
| H21 | 1.320 | -0.049 | 2.245 | -0.880 | 0.374 | -0.758 |
| H22 | -0.651 | 1.146 | -0.977 | -1.894 | 0.352 | -0.171 |
| H23 | 0.723 | 0.177 | -1.328 | -0.017 | 0.412 | -0.119 |
| H24 | 0.701 | 2.266 | -2.669 | 0.376 | -0.106 | -1.254 |
| H25 | 0.550 | 3.548 | -0.173 | 0.271 | 0.083 | -3.372 |
| H26 | 2.491 | 4.042 | -1.571 | -0.229 | 0.434 | 0.079 |
| H27 | 0.744 | -2.366 | -0.446 | 0.873 | -0.208 | -0.445 |
| H28 | -1.196 | -3.869 | -0.759 | -0.205 | 1.106 | 1.111 |

## C=C[C@@H](O/C=C\CCO)S(C)(=O)=O

Energy above the relaxed shape: 1.024 eV

| atom | x (Å) | y (Å) | z (Å) | Fx (eV/Å) | Fy (eV/Å) | Fz (eV/Å) |
| --- | --- | --- | --- | --- | --- | --- |
| C1 | 0.318 | 1.760 | -3.139 | 0.001 | -0.009 | 0.024 |
| C2 | 0.350 | 1.375 | -1.865 | 0.000 | 0.007 | -0.007 |
| C3 | -0.611 | 0.396 | -1.277 | -0.009 | -0.015 | -0.007 |
| O4 | -0.016 | -0.188 | -0.150 | 0.009 | -0.045 | -0.023 |
| C5 | -0.491 | -1.421 | 0.233 | -0.001 | 0.020 | -0.012 |
| C6 | -0.023 | -2.006 | 1.333 | -0.019 | -0.019 | -0.004 |
| C7 | 1.018 | -1.400 | 2.227 | -0.004 | -0.001 | -0.008 |
| C8 | 2.430 | -1.646 | 1.708 | 0.022 | -0.005 | 0.025 |
| O9 | 2.738 | -3.026 | 1.610 | -0.020 | -0.010 | -0.016 |
| S10 | -2.190 | 1.181 | -0.810 | 0.179 | -0.217 | 0.272 |
| C11 | -1.701 | 2.440 | 0.324 | 1.946 | -1.685 | 2.915 |
| O12 | -2.947 | 0.197 | -0.093 | -0.042 | 0.006 | -0.051 |
| O13 | -2.731 | 1.787 | -1.991 | -0.002 | 0.086 | 0.010 |
| H14 | 1.025 | 2.484 | -3.515 | 0.001 | 0.007 | -0.006 |
| H15 | -0.420 | 1.373 | -3.827 | -0.001 | 0.001 | 0.000 |
| H16 | 1.082 | 1.769 | -1.172 | -0.003 | 0.000 | -0.002 |
| H17 | -0.933 | -0.351 | -2.011 | 0.007 | 0.016 | 0.020 |
| H18 | -1.253 | -1.851 | -0.401 | 0.002 | -0.002 | 0.007 |
| H19 | -0.428 | -2.981 | 1.567 | 0.009 | 0.014 | -0.002 |
| H20 | 0.864 | -0.321 | 2.298 | 0.003 | 0.005 | 0.003 |
| H21 | 0.932 | -1.819 | 3.229 | 0.002 | 0.002 | 0.005 |
| H22 | 3.161 | -1.228 | 2.399 | -0.010 | -0.004 | -0.011 |
| H23 | 2.554 | -1.154 | 0.740 | -0.001 | 0.012 | -0.012 |
| H24 | 2.149 | -3.407 | 0.954 | 0.014 | 0.008 | 0.016 |
| H25 | -2.623 | 2.891 | 0.681 | 0.067 | -0.084 | 0.228 |
| H26 | -1.000 | 1.833 | 1.390 | -2.308 | 1.995 | -3.537 |
| H27 | -1.093 | 3.173 | -0.199 | 0.156 | -0.080 | 0.174 |

## CC(C)/N=C\C=C\S(C)(=O)=O

Energy above the relaxed shape: 0.888 eV

| atom | x (Å) | y (Å) | z (Å) | Fx (eV/Å) | Fy (eV/Å) | Fz (eV/Å) |
| --- | --- | --- | --- | --- | --- | --- |
| C1 | -0.399 | -2.650 | 1.410 | 1.371 | 2.519 | -2.944 |
| C2 | -1.101 | -1.319 | 1.523 | -2.701 | -0.038 | -1.853 |
| C3 | -2.228 | -1.366 | 2.588 | 2.045 | 2.718 | -1.347 |
| N4 | -1.830 | -1.067 | 0.174 | 0.794 | -0.404 | 2.031 |
| C5 | -1.251 | -0.348 | -0.706 | -1.702 | -1.206 | -0.738 |
| C6 | 0.043 | 0.201 | -0.708 | 3.767 | 2.217 | 0.282 |
| C7 | 0.581 | 0.937 | -1.732 | -1.327 | -1.554 | 0.571 |
| S8 | 2.210 | 1.546 | -1.733 | 1.354 | -0.724 | 1.597 |
| C9 | 2.006 | 3.263 | -1.855 | -2.103 | 1.550 | 0.919 |
| O10 | 2.787 | 1.242 | -0.427 | -0.722 | 0.400 | -1.254 |
| O11 | 2.914 | 1.127 | -2.908 | -0.376 | -0.173 | -0.119 |
| H12 | 0.090 | -2.836 | 2.289 | 1.105 | -0.949 | 2.227 |
| H13 | -1.043 | -3.388 | 1.077 | -1.387 | -1.567 | -0.174 |
| H14 | 0.380 | -2.565 | 0.589 | -0.646 | -0.096 | 0.953 |
| H15 | -0.430 | -0.505 | 1.679 | 0.539 | 0.421 | 0.484 |
| H16 | -1.717 | -1.592 | 3.468 | 0.416 | -0.061 | 1.910 |
| H17 | -2.870 | -2.122 | 2.379 | -1.926 | -2.249 | -0.767 |
| H18 | -2.790 | -0.419 | 2.629 | 0.405 | -0.374 | 0.176 |
| H19 | -1.839 | -0.276 | -1.618 | 0.161 | 0.394 | -0.230 |
| H20 | 0.747 | 0.140 | 0.152 | -0.877 | -0.214 | -0.445 |
| H21 | 0.045 | 0.971 | -2.659 | -0.118 | 0.426 | -0.530 |
| H22 | 2.969 | 3.723 | -1.826 | 0.724 | 0.108 | -0.189 |
| H23 | 1.432 | 3.649 | -0.958 | 0.651 | -0.647 | -0.867 |
| H24 | 1.428 | 3.583 | -2.745 | 0.557 | -0.495 | 0.309 |

## COc1ccc(/C=C/[C@@H]2C[C@H]2c2ccco2)cc1

Energy above the relaxed shape: 8.684 eV

| atom | x (Å) | y (Å) | z (Å) | Fx (eV/Å) | Fy (eV/Å) | Fz (eV/Å) |
| --- | --- | --- | --- | --- | --- | --- |
| C1 | 6.279 | -1.593 | -2.203 | -2.925 | 2.056 | -0.706 |
| O2 | 4.799 | -2.205 | -2.301 | 4.443 | 3.011 | 0.780 |
| C3 | 3.900 | -1.321 | -1.783 | -4.074 | -9.481 | -1.813 |
| C4 | 2.558 | -2.210 | -1.751 | 3.257 | 7.408 | 0.882 |
| C5 | 1.538 | -1.364 | -1.374 | -2.981 | -3.047 | -0.794 |
| C6 | 1.604 | -0.068 | -0.855 | -0.611 | 0.689 | 1.036 |
| C7 | 0.312 | 0.733 | -0.329 | 7.406 | -5.447 | -3.640 |
| C8 | -0.815 | 0.213 | -0.464 | -6.272 | 2.852 | 1.421 |
| C9 | -1.988 | 1.082 | 0.068 | 0.961 | -2.989 | -1.278 |
| C10 | -1.696 | 1.988 | 1.268 | -9.673 | 3.089 | -4.739 |
| C11 | -2.326 | 0.744 | 1.470 | 0.024 | -5.663 | 4.861 |
| C12 | -3.677 | 0.498 | 2.004 | -6.897 | 3.673 | -0.035 |
| C13 | -4.910 | 1.492 | 2.199 | 4.332 | -4.919 | 0.107 |
| C14 | -6.050 | 0.601 | 2.516 | -1.486 | 11.496 | -0.437 |
| C15 | -5.587 | -0.528 | 2.361 | -4.115 | -11.268 | -0.302 |
| O16 | -4.400 | -0.788 | 2.010 | 5.960 | 1.910 | -0.591 |
| C17 | 2.906 | 0.424 | -0.761 | -7.391 | 6.897 | 3.669 |
| C18 | 3.940 | -0.139 | -1.252 | 7.733 | 0.793 | -0.833 |
| H19 | 6.863 | -2.289 | -2.728 | 0.781 | -0.887 | -0.231 |
| H20 | 6.282 | -0.583 | -2.770 | -0.197 | -1.734 | 0.623 |
| H21 | 6.599 | -1.309 | -1.179 | -0.480 | -0.939 | -0.427 |
| H22 | 2.476 | -3.058 | -2.332 | -0.069 | -1.741 | -0.669 |
| H23 | 0.543 | -1.893 | -1.542 | 0.813 | 1.144 | 0.556 |
| H24 | 0.634 | 1.514 | 0.145 | 0.909 | 4.814 | 2.470 |
| H25 | -1.138 | -0.666 | -0.861 | -0.140 | -2.344 | -1.302 |
| H26 | -2.883 | 1.086 | -0.663 | 1.487 | 0.875 | 1.530 |
| H27 | -0.837 | 2.314 | 1.538 | 5.424 | 1.779 | 1.772 |
| H28 | -2.603 | 2.803 | 1.037 | 2.786 | -1.303 | 1.401 |
| H29 | -1.690 | 0.010 | 2.246 | -0.761 | 1.354 | -2.914 |
| H30 | -4.783 | 2.534 | 2.309 | -0.087 | 0.860 | 0.040 |
| H31 | -7.023 | 1.163 | 2.506 | 0.780 | -1.777 | 0.612 |
| H32 | -6.249 | -1.498 | 2.382 | 1.428 | 1.799 | 0.116 |
| H33 | 2.944 | 1.548 | -0.313 | 0.308 | -2.726 | -0.975 |
| H34 | 4.926 | 0.360 | -1.161 | -0.672 | -0.231 | -0.191 |